Conformers (computed, isolated molecules, atoms numbered as in the SMILES, hydrogens last, machine-learned potential, ±0.4 kJ/mol)

C#CNCON[C@H]1CC[C@](COc2nnn[nH]2)(NO)N1C(=O)O

conformer: shape | energy above the lowest (kJ/mol)
- 1: C2-N3-C4-O5 -72°; N3-C4-O5-N6 -73°; C4-O5-N6-C7 143°; O5-N6-C7-C8 -70°; C9-C10-C11-O12 60°; hydrogen bond N6-H···O22 2.18 Å; hydrogen bond O23-H···N14 1.82 Å | 0.0
- 2: C2-N3-C4-O5 -67°; N3-C4-O5-N6 -67°; C4-O5-N6-C7 144°; O5-N6-C7-C8 -64°; C9-C10-C11-O12 168°; hydrogen bond O19-H···N14 1.92 Å | 3.7
- 3: C2-N3-C4-O5 -67°; N3-C4-O5-N6 -66°; C4-O5-N6-C7 144°; O5-N6-C7-C8 -65°; C9-C10-C11-O12 -35° | 8.3
- 4: C2-N3-C4-O5 51°; N3-C4-O5-N6 59°; C4-O5-N6-C7 151°; O5-N6-C7-C8 171°; C9-C10-C11-O12 55°; hydrogen bond N17-H···O22 1.93 Å; hydrogen bond N18-H···O22 2.28 Å | 14.6
- 5: C2-N3-C4-O5 -62°; N3-C4-O5-N6 -149°; C4-O5-N6-C7 142°; O5-N6-C7-C8 -63°; C9-C10-C11-O12 -34°; hydrogen bond N18-H···O22 2.28 Å | 24.9

C#CNCON[C@H]1CC[C@@](COc2nnn[nH]2)(NO)N1C(=O)O

- 1: C2-N3-C4-O5 -65°; N3-C4-O5-N6 -64°; C4-O5-N6-C7 111°; O5-N6-C7-C8 80°; C9-C10-C11-O12 60°; hydrogen bond N3-H···O22 2.10 Å | 0.0
- 2: C2-N3-C4-O5 -77°; N3-C4-O5-N6 -168°; C4-O5-N6-C7 122°; O5-N6-C7-C8 -78°; C9-C10-C11-O12 -70°; hydrogen bond N3-H···O19 2.28 Å | 6.5
- 3: C2-N3-C4-O5 -61°; N3-C4-O5-N6 -64°; C4-O5-N6-C7 -135°; O5-N6-C7-C8 77°; C9-C10-C11-O12 69°; hydrogen bond O19-H···O22 1.81 Å | 7.5
- 4: C2-N3-C4-O5 69°; N3-C4-O5-N6 66°; C4-O5-N6-C7 -146°; O5-N6-C7-C8 66°; C9-C10-C11-O12 -41°; hydrogen bond N18-H···O22 2.27 Å | 10.1
- 5: C2-N3-C4-O5 167°; N3-C4-O5-N6 67°; C4-O5-N6-C7 -133°; O5-N6-C7-C8 51°; C9-C10-C11-O12 55° | 22.5

CP(C)c1ccc(O)c(C(F)F)c1

- 1: C1-P2-C4-C5 -49°; C6-C7-O8-H22 -161°; C7-C9-C10-F11 -48° | 0.0
- 2: C1-P2-C4-C5 129°; C6-C7-O8-H22 0°; C7-C9-C10-F11 -158° | 0.8
- 3: C1-P2-C4-C5 -126°; C6-C7-O8-H22 0°; C7-C9-C10-F11 -59° | 8.6
- 4: C1-P2-C4-C5 51°; C6-C7-O8-H22 -1°; C7-C9-C10-F11 -60° | 8.8

C[C@H](C/C=N/c1ncns1)c1nonc1/C=C/C(C)(C)C

- 1: C1-C2-C3-C4 174°; C2-C3-C4-N5 105°; C4-N5-C6-N7 -30°; C1-C2-C11-N12 29°; N14-C15-C16-C17 -155° | 0.0
- 2: C1-C2-C3-C4 -173°; C2-C3-C4-N5 125°; C4-N5-C6-N7 -28°; C1-C2-C11-N12 -108°; N14-C15-C16-C17 -33° | 6.8
- 3: C1-C2-C3-C4 69°; C2-C3-C4-N5 -124°; C4-N5-C6-N7 -27°; C1-C2-C11-N12 13°; N14-C15-C16-C17 -169° | 7.3
- 4: C1-C2-C3-C4 -58°; C2-C3-C4-N5 126°; C4-N5-C6-N7 -3°; C1-C2-C11-N12 17°; N14-C15-C16-C17 19° | 10.9
- 5: C1-C2-C3-C4 -66°; C2-C3-C4-N5 -106°; C4-N5-C6-N7 25°; C1-C2-C11-N12 17°; N14-C15-C16-C17 17° | 10.9

C[C@H](C/C=N/c1ncns1)c1nonc1/C=C\C(C)(C)C

- 1: C1-C2-C3-C4 179°; C2-C3-C4-N5 -97°; C4-N5-C6-N7 32°; C1-C2-C11-N12 29°; N14-C15-C16-C17 32° | 0.0
- 2: C1-C2-C3-C4 -68°; C2-C3-C4-N5 -117°; C4-N5-C6-N7 25°; C1-C2-C11-N12 13°; N14-C15-C16-C17 42° | 7.6
- 3: C1-C2-C3-C4 63°; C2-C3-C4-N5 -119°; C4-N5-C6-N7 -19°; C1-C2-C11-N12 -118°; N14-C15-C16-C17 -61° | 11.7
- 4: C1-C2-C3-C4 70°; C2-C3-C4-N5 7°; C4-N5-C6-N7 20°; C1-C2-C11-N12 -118°; N14-C15-C16-C17 -74° | 11.9
- 5: C1-C2-C3-C4 -69°; C2-C3-C4-N5 -3°; C4-N5-C6-N7 -25°; C1-C2-C11-N12 -164°; N14-C15-C16-C17 56° | 12.0

Cc1ccc(B(O)O)c(Oc2onc(NO)c2Br)c1

- 1: C4-C5-B6-O7 2°; C5-B6-O7-H25 -180°; C5-B6-O8-H26 0°; C5-C9-O10-C11 160°; C9-O10-C11-O12 -65° | 0.0
- 2: C4-C5-B6-O7 -178°; C5-B6-O7-H25 -1°; C5-B6-O8-H26 -180°; C5-C9-O10-C11 167°; C9-O10-C11-O12 -68° | 0.4
- 3: C4-C5-B6-O7 3°; C5-B6-O7-H25 -179°; C5-B6-O8-H26 0°; C5-C9-O10-C11 143°; C9-O10-C11-O12 127° | 3.1
- 4: C4-C5-B6-O7 179°; C5-B6-O7-H25 0°; C5-B6-O8-H26 -180°; C5-C9-O10-C11 -161°; C9-O10-C11-O12 66° | 4.7
- 5: C4-C5-B6-O7 -10°; C5-B6-O7-H25 179°; C5-B6-O8-H26 177°; C5-C9-O10-C11 -65°; C9-O10-C11-O12 -6° | 25.2